Distorted molecules, calculated positions (Å) and forces (eV/Å, ±0.009). Atoms in the order of the SMILES, hydrogens last

**O=C(O)[C@H]1NC(=O)[C@H]1C1CCC1**

Energy above the relaxed shape: 0.262 eV

{"atoms": ["O", "C", "O", "C", "N", "C", "O", "C", "C", "C", "C", "C", "H", "H", "H", "H", "H", "H", "H", "H", "H", "H", "H"],
 "positions": [[-1.864, 2.198, 0.185], [-0.885, 1.963, 0.811], [0.226, 2.721, 0.851], [-0.737, 0.736, 1.703], [-1.848, -0.14, 1.695], [-1.161, -1.159, 1.107], [-1.476, -2.258, 0.681], [0.135, -0.413, 1.151], [0.89, -0.243, -0.17], [0.055, 0.012, -1.458], [1.083, -0.893, -2.195], [1.459, -1.493, -0.852], [0.031, 3.47, 0.248], [-0.447, 1.082, 2.719], [-2.836, 0.049, 1.683], [0.815, -0.794, 1.916], [1.681, 0.537, -0.014], [-0.883, -0.447, -1.394], [0.003, 1.06, -1.818], [1.898, -0.323, -2.637], [0.655, -1.572, -2.96], [2.454, -1.748, -0.617], [0.844, -2.34, -0.63]],
 "forces": [[-0.856, 0.601, -0.77], [0.853, -1.189, 1.1], [-0.436, 0.698, -0.676], [0.952, 2.005, 0.815], [-1.038, -0.723, -0.149], [-0.595, -2.311, -0.794], [0.023, 1.117, 0.474], [1.367, 0.192, -0.183], [-0.169, 0.878, 0.719], [2.21, 1.431, -0.432], [-0.638, -0.268, -0.941], [-0.565, 0.177, 0.408], [0.313, -0.424, 0.461], [-0.071, -0.112, -0.575], [-0.016, 0.096, 0.047], [-0.075, -0.071, -0.027], [-0.668, -0.619, -0.319], [-1.417, -0.522, -0.006], [-0.273, -0.669, 0.268], [-0.068, 0.071, 0.01], [0.388, 0.35, 0.43], [1.264, -0.2, 0.01], [-0.49, -0.51, 0.13]]}

**Cc1ccc(-c2ccc(C)cc2)cc1**

Energy above the relaxed shape: 1.713 eV

{"atoms": ["C", "C", "C", "C", "C", "C", "C", "C", "C", "C", "C", "C", "C", "C", "H", "H", "H", "H", "H", "H", "H", "H", "H", "H", "H", "H", "H", "H"],
 "positions": [[4.182, 2.35, -1.518], [2.927, 1.707, -1.024], [2.928, 0.335, -1.019], [1.716, -0.382, -0.729], [0.57, 0.319, -0.22], [-0.596, -0.38, 0.203], [-1.317, 0.169, 1.301], [-2.461, -0.597, 1.718], [-2.931, -1.703, 1.12], [-4.166, -2.418, 1.507], [-2.188, -2.089, 0.067], [-0.958, -1.548, -0.362], [0.652, 1.757, -0.233], [1.733, 2.443, -0.655], [5.061, 1.933, -1.189], [4.239, 3.391, -1.105], [4.285, 2.474, -2.633], [3.775, -0.219, -1.436], [1.717, -1.394, -0.542], [-1.041, 1.033, 1.862], [-3.003, -0.184, 2.546], [-4.089, -3.503, 1.21], [-4.352, -2.342, 2.631], [-5.015, -1.949, 1.063], [-2.462, -3.15, -0.445], [-0.438, -1.94, -1.269], [-0.247, 2.267, 0.092], [1.881, 3.438, -0.609]],
 "forces": [[-1.393, 3.407, -0.951], [-0.51, 0.215, -0.421], [-1.946, -1.493, -0.587], [-0.093, 3.432, 1.498], [3.508, 1.378, -2.03], [0.243, 2.363, 2.177], [-1.931, -3.15, -0.642], [1.523, 3.934, 1.483], [-0.371, -0.491, -0.304], [0.048, -1.178, 1.861], [1.438, -5.18, -3.548], [-1.968, -1.41, -1.233], [-1.944, -1.558, 0.541], [2.989, -3.669, -0.503], [1.809, -1.528, 0.828], [-0.112, -0.586, -0.467], [-0.486, -0.311, 0.993], [-0.16, 0.219, 0.489], [0.192, -2.234, -0.251], [0.29, 0.365, 0.0], [-0.236, 0.086, 0.506], [-0.314, 1.172, 0.341], [0.383, -0.268, -1.406], [-0.708, 0.088, -0.543], [0.405, 2.623, 1.035], [-0.514, 0.269, 1.086], [0.115, 0.226, -0.021], [-0.26, 3.278, 0.069]]}